Computed conformers (gas phase, atoms numbered as in the SMILES, hydrogens last, from a machine-learned potential, ±0.1 kcal/mol):

NS(=O)(=O)[C@@]1(/C=C/c2cccs2)SCC[C@]2(Br)NCC[C@@H]12

conformer,shape,ΔE (kcal/mol)
1,H22-N1-S2-O3 0°; N1-S2-C5-C6 -50°; S2-C5-C6-C7 134°; C6-C7-C8-C9 -7°; S2 on C5 axial; C6 on C5 equatorial; Br17 on C16 axial; N18 on C16 equatorial; C20 on C21 equatorial,0.00
2,H22-N1-S2-O3 15°; N1-S2-C5-C6 -157°; S2-C5-C6-C7 -50°; C6-C7-C8-C9 -177°; S2 on C5 axial; C6 on C5 equatorial; Br17 on C16 axial; N18 on C16 equatorial; C20 on C21 equatorial,0.41
3,H22-N1-S2-O3 146°; N1-S2-C5-C6 -151°; S2-C5-C6-C7 -130°; C6-C7-C8-C9 -2°; S2 on C5 axial; C6 on C5 equatorial; Br17 on C16 axial; N18 on C16 equatorial; C20 on C21 equatorial,0.67
4,H22-N1-S2-O3 -50°; N1-S2-C5-C6 -51°; S2-C5-C6-C7 125°; C6-C7-C8-C9 176°; S2 on C5 axial; C6 on C5 equatorial; Br17 on C16 axial; N18 on C16 equatorial; C20 on C21 equatorial,2.43
5,H22-N1-S2-O3 -144°; N1-S2-C5-C6 88°; S2-C5-C6-C7 -143°; C6-C7-C8-C9 7°; S2 on C5 axial; C6 on C5 equatorial; Br17 on C16 axial; N18 on C16 equatorial; C20 on C21 equatorial,2.56

NS(=O)(=O)[C@@]1(/C=C/c2ccn[nH]2)CC[C@@]1(/C=N/O)C(F)(F)F

conformer,shape,ΔE (kcal/mol)
1,H23-N1-S2-O3 -146°; N1-S2-C5-C6 -60°; S2-C5-C6-C7 108°; C6-C7-C8-C9 -1°; C14-C15-C16-N17 2°,0.00
2,H23-N1-S2-O3 -117°; N1-S2-C5-C6 -176°; S2-C5-C6-C7 107°; C6-C7-C8-C9 -168°; C14-C15-C16-N17 1°,0.43
3,H23-N1-S2-O3 -138°; N1-S2-C5-C6 63°; S2-C5-C6-C7 120°; C6-C7-C8-C9 152°; C14-C15-C16-N17 -2°,0.68
4,H23-N1-S2-O3 10°; N1-S2-C5-C6 -176°; S2-C5-C6-C7 106°; C6-C7-C8-C9 0°; C14-C15-C16-N17 2°,0.74
5,H23-N1-S2-O3 -13°; N1-S2-C5-C6 63°; S2-C5-C6-C7 119°; C6-C7-C8-C9 158°; C14-C15-C16-N17 -2°,0.74

NS(=O)(=O)[C@@]1(/C=C/c2ccn[nH]2)CC[C@]1(/C=N\O)C(F)(F)F

conformer,shape,ΔE (kcal/mol)
1,H23-N1-S2-O3 171°; N1-S2-C5-C6 44°; S2-C5-C6-C7 88°; C6-C7-C8-C9 163°; C14-C15-C16-N17 165°; hydrogen bond N1-H···O18 2.04 Å,0.00
2,H23-N1-S2-O3 141°; N1-S2-C5-C6 176°; S2-C5-C6-C7 103°; C6-C7-C8-C9 -173°; C14-C15-C16-N17 -36°,0.41
3,H23-N1-S2-O3 139°; N1-S2-C5-C6 53°; S2-C5-C6-C7 90°; C6-C7-C8-C9 162°; C14-C15-C16-N17 -37°,0.68
4,H23-N1-S2-O3 13°; N1-S2-C5-C6 176°; S2-C5-C6-C7 100°; C6-C7-C8-C9 -3°; C14-C15-C16-N17 -36°,0.73

NS(=O)(=O)[C@@]1(/C=C\c2ccn[nH]2)CC[C@@]1(/C=N/O)C(F)(F)F

conformer,shape,ΔE (kcal/mol)
1,H23-N1-S2-O3 15°; N1-S2-C5-C6 -177°; S2-C5-C6-C7 104°; C6-C7-C8-C9 134°; C14-C15-C16-N17 0°; hydrogen bond N12-H···O3 1.94 Å,0.00
2,H23-N1-S2-O3 -144°; N1-S2-C5-C6 -62°; S2-C5-C6-C7 111°; C6-C7-C8-C9 140°; C14-C15-C16-N17 -1°,1.62
3,H23-N1-S2-O3 122°; N1-S2-C5-C6 62°; S2-C5-C6-C7 95°; C6-C7-C8-C9 137°; C14-C15-C16-N17 3°; hydrogen bond N12-H···O4 1.94 Å,1.94
4,H23-N1-S2-O3 11°; N1-S2-C5-C6 -179°; S2-C5-C6-C7 99°; C6-C7-C8-C9 135°; C14-C15-C16-N17 5°; hydrogen bond N12-H···O3 1.92 Å,2.52

NS(=O)(=O)[C@@]1(/C=N/O)CN[C@@](O)(CO)O[C@H]1NO

conformer,shape,ΔE (kcal/mol)
1,H19-N1-S2-O3 -32°; N1-S2-C5-C6 58°; S2-C5-C6-N7 -122°; C6-N7-O8-H22 179°; N10-C11-O12-H26 38°; S2 on C5 axial; C6 on C5 equatorial; O12 on C11 axial; C13 on C11 equatorial; N17 on C16 equatorial; hydrogen bond N10-H···O14 2.27 Å; hydrogen bond O14-H···O4 2.27 Å,0.00
2,H19-N1-S2-O3 -54°; N1-S2-C5-C6 62°; S2-C5-C6-N7 -139°; C6-N7-O8-H22 -179°; N10-C11-O12-H26 38°; S2 on C5 axial; C6 on C5 equatorial; O12 on C11 axial; C13 on C11 equatorial; N17 on C16 equatorial; hydrogen bond N1-H···O18 1.91 Å; hydrogen bond O18-H···O15 2.01 Å,2.22
3,H19-N1-S2-O3 -158°; N1-S2-C5-C6 44°; S2-C5-C6-N7 115°; C6-N7-O8-H22 178°; N10-C11-O12-H26 95°; hydrogen bond O12-H···O14 2.19 Å; hydrogen bond N17-H···O4 2.25 Å,2.87
4,H19-N1-S2-O3 -102°; N1-S2-C5-C6 170°; S2-C5-C6-N7 123°; C6-N7-O8-H22 178°; N10-C11-O12-H26 169°; hydrogen bond O18-H···O3 1.93 Å,2.98

NS(=O)(=O)[C@@]1(/C=N/O)CN[C@](O)(CO)O[C@H]1NO

conformer,shape,ΔE (kcal/mol)
1,H19-N1-S2-O3 -175°; N1-S2-C5-C6 164°; S2-C5-C6-N7 -121°; C6-N7-O8-H22 -179°; N10-C11-O12-H26 43°; S2 on C5 axial; C6 on C5 equatorial; O12 on C11 equatorial; C13 on C11 axial; N17 on C16 equatorial,0.00
2,H19-N1-S2-O3 -157°; N1-S2-C5-C6 66°; S2-C5-C6-N7 149°; C6-N7-O8-H22 177°; N10-C11-O12-H26 61°; hydrogen bond N1-H···O18 2.11 Å; hydrogen bond O14-H···N7 2.13 Å; hydrogen bond N17-H···O4 2.13 Å,0.93
3,H19-N1-S2-O3 -96°; N1-S2-C5-C6 -153°; S2-C5-C6-N7 124°; C6-N7-O8-H22 177°; N10-C11-O12-H26 -80°; S2 on C5 equatorial; C6 on C5 axial; O12 on C11 axial; C13 on C11 equatorial; N17 on C16 axial; hydrogen bond N1-H···O18 2.09 Å; hydrogen bond N10-H···N7 2.25 Å; hydrogen bond O12-H···O14 2.15 Å; hydrogen bond N17-H···O3 2.26 Å; hydrogen bond O18-H···O12 1.90 Å,1.00
4,H19-N1-S2-O3 -12°; N1-S2-C5-C6 -44°; S2-C5-C6-N7 -95°; C6-N7-O8-H22 180°; N10-C11-O12-H26 -168°; S2 on C5 equatorial; C6 on C5 axial; O12 on C11 axial; C13 on C11 equatorial; N17 on C16 axial; hydrogen bond O12-H···O14 2.28 Å; hydrogen bond N17-H···O12 2.20 Å,1.08
5,H19-N1-S2-O3 -159°; N1-S2-C5-C6 40°; S2-C5-C6-N7 107°; C6-N7-O8-H22 179°; N10-C11-O12-H26 44°; S2 on C5 axial; C6 on C5 equatorial; O12 on C11 equatorial; C13 on C11 axial; N17 on C16 equatorial; hydrogen bond N1-H···O18 2.13 Å; hydrogen bond O18-H···O15 2.12 Å,1.56